# Geometry and vibrations (computed, isolated molecules, Å, at the energy minimum)

## C=CC/C=C/[C@@H](O)C(=O)OC, C8H12O3

Frequencies (harmonic, cm-1): 38, 50, 54, 86, 145, 155, 166, 202, 226, 246, 322, 368, 394, 406, 437, 489, 617, 667, 735, 749, 844, 889, 920, 938, 942, 984, 1010, 1025, 1032, 1064, 1138, 1172, 1186, 1220, 1250, 1254, 1279, 1309, 1320, 1328, 1354, 1362, 1444, 1457, 1482, 1484, 1498, 1508, 1696, 1723, 1789, 3019, 3020, 3056, 3070, 3141, 3151, 3155, 3175, 3178, 3188, 3236, 3744
Zero-point energy: 500.0 kJ/mol
Entropy at 298.15 K (vibrations below 60 cm^-1 counted as 60): 466.7 J/(mol K)
Rotational constants (GHz): 1.580, 0.586, 0.462

23
C=CC/C=C/[C@@H](O)C(=O)OC
H 0.624 -0.766 -3.072
H -2.661 1.374 2.113
O -1.936 -0.458 1.458
O -0.511 0.184 3.072
H -0.114 -2.255 1.208
C 0.162 1.256 -3.321
C 0.295 -1.246 1.322
H 2.523 -0.197 0.254
H -0.339 -0.655 -0.705
H 2.182 1.496 -1.675
C 1.963 0.431 -1.795
H -3.113 -0.020 3.112
H -0.623 1.077 -4.040
H -3.845 0.188 1.495
C 0.522 -0.658 -0.048
C -0.750 -0.426 2.059
H 2.878 -0.021 -2.189
C -2.954 0.328 2.095
H 1.317 -0.703 2.841
O 1.461 -1.301 2.096
H 0.367 2.284 -3.052
C 0.858 0.254 -2.786
C 1.694 -0.168 -0.442

## O/N=C/[C@@H]1CCN(Cc2ccc(OC(F)(F)F)nc2)CO1, C12H14F3N3O3

Frequencies (harmonic, cm-1): 15, 23, 32, 48, 65, 71, 94, 127, 144, 165, 174, 230, 285, 296, 330, 341, 358, 383, 405, 414, 426, 432, 441, 469, 505, 515, 531, 550, 598, 628, 632, 658, 708, 729, 759, 816, 826, 853, 865, 880, 910, 944, 946, 956, 965, 982, 995, 1006, 1030, 1043, 1058, 1091, 1099, 1138, 1145, 1193, 1213, 1236, 1241, 1247, 1251, 1266, 1272, 1275, 1280, 1297, 1316, 1329, 1342, 1359, 1377, 1383, 1391, 1398, 1416, 1433, 1459, 1481, 1494, 1503, 1513, 1526, 1634, 1656, 1709, 2997, 3003, 3013, 3037, 3045, 3060, 3096, 3103, 3128, 3133, 3169, 3198, 3224, 3843
Zero-point energy: 703.8 kJ/mol
Entropy at 298.15 K (vibrations below 60 cm^-1 counted as 60): 589.5 J/(mol K)
Rotational constants (GHz): 0.821, 0.096, 0.091

35
O/N=C/[C@@H]1CCN(Cc2ccc(OC(F)(F)F)nc2)CO1
H -0.695 -2.527 -2.348
F -0.410 2.519 5.725
O -2.126 1.689 4.559
H 0.237 -1.000 -3.837
C -0.289 -0.397 1.568
C 0.987 -0.745 -3.078
C 0.286 0.708 2.169
C 2.256 -0.384 -3.769
H -1.570 -0.307 -2.070
H 0.349 -3.227 -1.077
H 1.261 0.734 -1.544
C -0.735 -0.105 -1.394
H -3.145 -0.330 3.411
H -2.049 -1.632 1.557
C 0.080 -2.315 -1.603
C -1.557 2.788 5.122
H 1.261 1.058 1.853
F -2.414 3.219 6.036
C 0.462 0.392 -2.205
N -0.444 -1.350 -0.678
C -1.557 -0.785 2.016
H -1.067 0.646 -0.679
C -1.472 1.014 3.549
H 1.363 -0.653 0.242
F -1.358 3.764 4.249
N 2.242 -0.242 -5.033
H 0.685 -2.153 0.850
C 0.420 -1.159 0.483
N -0.291 1.414 3.156
O 3.503 0.139 -5.504
C -2.170 -0.075 3.026
H 0.171 1.234 -2.835
H 3.365 0.188 -6.453
O 1.259 -1.890 -2.277
H 3.161 -0.232 -3.187

## O/N=C\[C@@H]1CCN(Cc2ccc(OC(F)(F)F)nc2)CO1, C12H14F3N3O3

Frequencies (harmonic, cm-1): 14, 29, 35, 43, 73, 78, 89, 117, 150, 160, 205, 250, 274, 295, 300, 324, 368, 373, 394, 415, 424, 434, 462, 475, 494, 529, 550, 584, 622, 628, 657, 661, 716, 722, 761, 816, 832, 852, 864, 871, 905, 924, 942, 946, 956, 978, 998, 1030, 1047, 1068, 1088, 1124, 1138, 1148, 1158, 1181, 1207, 1238, 1241, 1246, 1251, 1268, 1273, 1280, 1288, 1297, 1316, 1324, 1340, 1346, 1359, 1372, 1390, 1402, 1414, 1430, 1448, 1479, 1496, 1506, 1519, 1526, 1634, 1656, 1720, 2876, 2917, 2936, 2998, 3057, 3061, 3082, 3120, 3123, 3170, 3196, 3199, 3225, 3845
Zero-point energy: 703.7 kJ/mol
Entropy at 298.15 K (vibrations below 60 cm^-1 counted as 60): 586.2 J/(mol K)
Rotational constants (GHz): 1.030, 0.092, 0.089

35
O/N=C\[C@@H]1CCN(Cc2ccc(OC(F)(F)F)nc2)CO1
H -1.108 -1.909 1.143
N -0.607 -2.080 -3.171
C 1.036 3.603 2.660
H -0.913 2.953 2.116
H 2.541 -2.632 -2.151
O 0.548 2.173 0.883
F -0.490 -3.762 -5.403
C 1.505 -2.346 -2.059
H 1.559 -1.808 0.016
H 1.107 0.963 3.228
H 0.089 0.996 -0.678
C -0.751 0.227 2.443
C 0.085 1.317 3.092
C -1.120 -1.644 -2.008
O -0.441 4.192 4.191
C -1.035 -1.073 0.445
C 0.102 2.540 2.182
O 1.253 -2.872 -4.322
F 1.371 -3.388 -6.402
F 0.098 -1.745 -5.868
C 0.658 -2.413 -3.166
C 0.955 -1.900 -0.876
H -0.326 1.593 4.062
C 0.539 -2.932 -5.477
C -0.280 1.192 0.325
H -1.808 0.544 2.410
H -0.488 4.885 4.853
H -2.065 -0.740 0.239
H -0.700 -0.695 3.021
H -1.316 1.579 0.262
C -0.397 -1.541 -0.834
H -2.166 -1.365 -2.035
H 1.992 3.708 2.163
N 0.824 4.417 3.617
N -0.249 -0.037 1.099

## O=[N+]([O-])COCOCCCl, C4H8ClNO4

Frequencies (harmonic, cm-1): 32, 37, 52, 77, 130, 178, 260, 272, 329, 366, 477, 513, 574, 641, 700, 712, 838, 903, 965, 985, 1035, 1077, 1100, 1152, 1194, 1208, 1245, 1275, 1306, 1333, 1338, 1375, 1408, 1425, 1444, 1480, 1495, 1513, 1534, 1630, 3012, 3066, 3083, 3093, 3100, 3146, 3164, 3180
Zero-point energy: 361.6 kJ/mol
Entropy at 298.15 K (vibrations below 60 cm^-1 counted as 60): 436.3 J/(mol K)
Rotational constants (GHz): 1.931, 0.579, 0.476

18
O=[N+]([O-])COCOCCCl
O -0.957 0.278 1.115
H 0.966 0.108 1.858
C 0.138 -1.658 -0.743
H 1.717 -1.593 -2.194
H 0.206 -2.329 -2.777
H -0.934 -1.458 -0.700
O -0.025 2.220 2.657
C -0.795 1.511 0.535
C 0.247 -0.456 1.271
H -0.043 1.533 -0.252
H 0.327 -2.673 -0.378
H -0.056 -1.365 1.791
H -1.750 1.867 0.167
N -0.346 2.567 1.537
O -0.334 3.706 1.103
O 0.853 -0.727 0.050
C 0.633 -1.545 -2.159
Cl 0.153 0.014 -2.880

## CC(=O)OC#CCc1ccc(C(F)(F)F)cc1, C12H9F3O2

Frequencies (harmonic, cm-1): 4, 16, 34, 38, 64, 83, 99, 109, 172, 212, 220, 270, 289, 364, 380, 398, 404, 408, 416, 488, 499, 584, 586, 601, 629, 641, 662, 730, 760, 811, 827, 835, 866, 886, 952, 985, 1007, 1023, 1037, 1070, 1092, 1132, 1175, 1200, 1207, 1209, 1219, 1243, 1246, 1315, 1345, 1360, 1368, 1412, 1450, 1478, 1480, 1486, 1561, 1630, 1669, 1854, 2372, 3039, 3070, 3074, 3146, 3175, 3190, 3194, 3209, 3212
Zero-point energy: 486.1 kJ/mol
Entropy at 298.15 K (vibrations below 60 cm^-1 counted as 60): 546.5 J/(mol K)
Rotational constants (GHz): 0.968, 0.179, 0.156

26
CC(=O)OC#CCc1ccc(C(F)(F)F)cc1
H 2.305 -0.888 -1.770
C -2.201 -4.765 1.292
H -1.655 1.945 0.334
H -1.650 -5.250 2.095
C 1.997 1.730 -0.873
O -0.200 -3.850 0.453
C 0.066 3.043 -0.321
H -3.200 -4.508 1.622
F -1.901 4.327 -0.442
C 1.236 -1.920 -0.297
H 2.957 -0.737 -0.155
F -0.048 5.314 -0.929
H -2.244 -5.457 0.454
C 1.307 0.559 -0.558
C 2.024 -0.767 -0.721
H -0.555 -0.255 0.130
H 1.925 3.871 -1.005
C 0.540 -2.830 0.061
H 3.023 1.672 -1.215
O -1.889 -2.403 0.882
C -0.596 4.375 -0.150
F -0.502 4.819 1.114
C -0.010 0.645 -0.119
C 1.386 2.969 -0.756
C -1.485 -3.523 0.877
C -0.630 1.885 -0.001

## C[C@@H](CS(C)(=O)=O)C(=O)O, C5H10O4S

Frequencies (harmonic, cm-1): 42, 63, 112, 136, 205, 227, 231, 254, 297, 303, 323, 363, 478, 514, 537, 595, 616, 725, 765, 766, 800, 900, 959, 983, 991, 1058, 1093, 1150, 1163, 1182, 1231, 1279, 1313, 1352, 1354, 1374, 1412, 1442, 1451, 1460, 1473, 1506, 1516, 1804, 3046, 3063, 3075, 3100, 3126, 3139, 3139, 3168, 3186, 3770
Zero-point energy: 416.4 kJ/mol
Entropy at 298.15 K (vibrations below 60 cm^-1 counted as 60): 433.9 J/(mol K)
Rotational constants (GHz): 1.948, 0.821, 0.724

20
C[C@@H](CS(C)(=O)=O)C(=O)O
O -2.667 -0.424 0.562
H 0.877 1.240 -3.245
C -0.218 -0.996 2.255
H 1.956 0.020 -2.515
O -1.173 -1.264 -0.878
C 0.980 0.494 -2.460
C -0.388 -0.056 1.058
C 0.939 0.144 0.345
H 1.695 0.510 1.037
H -1.162 -1.120 2.781
O -0.426 2.011 -0.888
H 0.175 -0.232 -2.498
H 0.513 -0.586 2.949
C -1.418 -0.636 0.123
S 0.870 1.394 -0.947
O 2.052 2.198 -0.827
H -0.766 0.905 1.403
H 0.130 -1.976 1.928
H -3.260 -0.843 -0.076
H 1.291 -0.783 -0.106